Enthalpies of homolysis of C=CC(OC=CC1CO1)C(F)(F)F, calculated (isolated molecules, 298.15 K, ±0.02 eV)

{"bond": "C-C", "radicals_formed": "[CH]=C + FC(F)(F)[CH]OC=CC1CO1", "enthalpy_of_homolysis_ev": 4.254}
{"bond": "C-O", "radicals_formed": "C=C[CH]C(F)(F)F + [O]C=CC1CO1", "enthalpy_of_homolysis_ev": 2.013}
{"bond": "C-O", "radicals_formed": "C=CC([O])C(F)(F)F + [CH]=CC1CO1", "enthalpy_of_homolysis_ev": 4.425}
{"bond": "C-C", "radicals_formed": "[CH]=COC(C=C)C(F)(F)F + [CH]1CO1", "enthalpy_of_homolysis_ev": 4.677}
{"bond": "C-C", "radicals_formed": "C=C[CH]OC=CC1CO1 + F[C](F)F", "enthalpy_of_homolysis_ev": 3.433}
{"bond": "C-F", "radicals_formed": "C=CC(OC=CC1CO1)[C](F)F + [F]", "enthalpy_of_homolysis_ev": 5.523}
{"bond": "C-H", "radicals_formed": "[CH]=CC(OC=CC1CO1)C(F)(F)F + [H]", "enthalpy_of_homolysis_ev": 4.873}
{"bond": "C-H", "radicals_formed": "C=[C]C(OC=CC1CO1)C(F)(F)F + [H]", "enthalpy_of_homolysis_ev": 4.787}
{"bond": "C-H", "radicals_formed": "C=C[C](OC=CC1CO1)C(F)(F)F + [H]", "enthalpy_of_homolysis_ev": 3.706}
{"bond": "C-H", "radicals_formed": "C=CC(O[C]=CC1CO1)C(F)(F)F + [H]", "enthalpy_of_homolysis_ev": 4.824}
{"bond": "C-H", "radicals_formed": "C=CC(OC=[C]C1CO1)C(F)(F)F + [H]", "enthalpy_of_homolysis_ev": 4.792}
{"bond": "C-H", "radicals_formed": "C=CC(OC=C[C]1CO1)C(F)(F)F + [H]", "enthalpy_of_homolysis_ev": 4.107}
{"bond": "C-H", "radicals_formed": "C=CC(OC=CC1[CH]O1)C(F)(F)F + [H]", "enthalpy_of_homolysis_ev": 4.519}